## Bonds broken and formed, computed (gas phase, 298.15 K, bond dissociation enthalpies in kcal/mol, ±0.5 kcal/mol)

Fc1csc(F)n1 + [H][H] -> F + Fc1nccs1: ΔH -20.3 kcal/mol
  broken: F-C in Fc1csc(F)n1 127.0, H-H in [H][H] 104.1
  formed: F-H in F 136.3, C-H in Fc1nccs1 115.1

Fc1nc(C2CC2)cs1 + ClCl -> Fc1nc(C2CC2Cl)cs1 + Cl: ΔH -29.9 kcal/mol
  broken: C-H in Fc1nc(C2CC2)cs1 108.6, Cl-Cl in ClCl 57.8
  formed: C-Cl in Fc1nc(C2CC2Cl)cs1 93.3, H-Cl in Cl 103.0